## Conformers of CCc1cccc(C(=O)N[C@@H]2C[C@@H]3CCCN[C@H]3C2)c1, calculated (gas phase, atoms numbered as in the SMILES, hydrogens last, ±0.4 kJ/mol)

conformer: shape, ΔE (kJ/mol)
1: C1-C2-C3-C4 -88°; C6-C7-C8-O9 -156°; C7-C8-N10-C11 179°; C8-N10-C11-C12 -165°; C12 on C13 equatorial; C19 on C18 equatorial, 0.0
2: C1-C2-C3-C4 -90°; C6-C7-C8-O9 -23°; C7-C8-N10-C11 -176°; C8-N10-C11-C12 -170°; C12 on C13 equatorial; C19 on C18 equatorial, 0.6
3: C1-C2-C3-C4 98°; C6-C7-C8-O9 23°; C7-C8-N10-C11 178°; C8-N10-C11-C12 -166°; C12 on C13 equatorial; C19 on C18 equatorial, 0.8
4: C1-C2-C3-C4 -97°; C6-C7-C8-O9 158°; C7-C8-N10-C11 -175°; C8-N10-C11-C12 -70°; C12 on C13 equatorial; C19 on C18 equatorial, 2.2
5: C1-C2-C3-C4 88°; C6-C7-C8-O9 21°; C7-C8-N10-C11 176°; C8-N10-C11-C12 -167°; C12 on C13 equatorial; C19 on C18 equatorial, 4.8